**Computed tautomers (isolated molecules, 298.15 K, ±2 kJ/mol)**

{"tautomer_a": "OC1=CC(c2ccccc2)CN1S", "tautomer_b": "O=C1CC(c2ccccc2)CN1S", "delta_h_a_to_b_kj_per_mol": -87.4, "delta_g_a_to_b_kj_per_mol": -89.2}
{"tautomer_a": "OC1=CCCN1C(F)(F)F", "tautomer_b": "O=C1CCCN1C(F)(F)F", "delta_h_a_to_b_kj_per_mol": -96.4, "delta_g_a_to_b_kj_per_mol": -96.5}